Enthalpies of isomers (computed, gas phase, 298.15 K):

C10H16 (±0.009 eV)

{"isomer": "C[C@H]1CCC=C[C@H]1C1CC1", "enthalpy_above_the_lowest_of_these_ev": 0.044}
{"isomer": "C[C@H]1CCC=C[C@@H]1C1CC1", "enthalpy_above_the_lowest_of_these_ev": 0.000}

C16H20N4S4 (±0.015 eV)

{"isomer": "NC[C@]12Cc3ncnnc3[C@H](CCc3cccs3)SC[C@H]1SCS2", "enthalpy_above_the_lowest_of_these_ev": 0.253}
{"isomer": "NC[C@]12Cc3ncnnc3[C@@H](CCc3cccs3)SC[C@H]1SCS2", "enthalpy_above_the_lowest_of_these_ev": 0.138}
{"isomer": "NC[C@]12Cc3ncnnc3[C@@H](CCc3cccs3)SC[C@@H]1SCS2", "enthalpy_above_the_lowest_of_these_ev": 0.104}
{"isomer": "NC[C@]12Cc3ncnnc3[C@H](CCc3cccs3)SC[C@@H]1SCS2", "enthalpy_above_the_lowest_of_these_ev": 0.000}

C6H7NO4 (±0.02 eV)

{"isomer": "CC(=O)Oc1cc(CO)on1", "enthalpy_above_the_lowest_of_these_ev": 1.133}
{"isomer": "COc1coc(OC(C)=O)n1", "enthalpy_above_the_lowest_of_these_ev": 0.446}
{"isomer": "COC(=O)c1nc(CO)co1", "enthalpy_above_the_lowest_of_these_ev": 0.256}
{"isomer": "COC(=O)c1coc(OC)n1", "enthalpy_above_the_lowest_of_these_ev": 0.237}
{"isomer": "COc1nc(OC(C)=O)co1", "enthalpy_above_the_lowest_of_these_ev": 0.175}
{"isomer": "COC(=O)c1coc(CO)n1", "enthalpy_above_the_lowest_of_these_ev": 0.066}
{"isomer": "CC(=O)Oc1nc(CO)co1", "enthalpy_above_the_lowest_of_these_ev": 0.059}
{"isomer": "CC(=O)Oc1coc(CO)n1", "enthalpy_above_the_lowest_of_these_ev": 0.000}